Enthalpies of isomers of C15H26N2O4S (computed, isolated molecules, 298.15 K, ±1.3 kJ/mol)

isomer	relative enthalpy (kJ/mol)
O=C[C@H]1CS[C@H](NO)C[C@@]2(O[C@]3(O)CCCNC3)CCC[C@H]12	0.0
O=C[C@H]1CS[C@H](NO)C[C@]2(O[C@@]3(O)CCCNC3)CCC[C@@H]12	0.0
O=C[C@H]1CS[C@H](NO)C[C@]2(O[C@]3(O)CCCNC3)CCC[C@@H]12	5.3
O=C[C@H]1CS[C@H](NO)C[C@]2(O[C@@]3(O)CCCNC3)CCC[C@H]12	10.3